# Computed bond strengths of CB(C)CCF (isolated molecules, 298.15 K, some bonds left out, ±0.018 eV)

| bond | radicals formed | bond dissociation enthalpy (eV) |
| --- | --- | --- |
| C-C | [CH2]B(C)C + [CH2]F | 3.701 |
| C-H | [CH2]B(C)CCF + hydrogen atom ([H]) | 4.174 |
| C-H | CB(C)C[CH]F + hydrogen atom ([H]) | 4.283 |
| C-B | C[B]C + [CH2]CF | 4.458 |
| C-B | methyl radical ([CH3]) + C[B]CCF | 4.478 |
| C-F | [CH2]CB(C)C + fluorine atom ([F]) | 4.774 |